# Reaction enthalpies from bond strengths (calculated, gas phase, 298.15 K, bond dissociation enthalpies in kJ/mol, ±3 kJ/mol)

CC(=O)NC=Cc1cccc(-c2cccs2)c1 + N (ammonia) → CC(N)=O (acetamide) + NC=Cc1cccc(-c2cccs2)c1; broken C-N in CC(=O)NC=Cc1cccc(-c2cccs2)c1 327.5, N-H in N (ammonia) 448.6; formed C-N in CC(N)=O (acetamide) 410.2, N-H in NC=Cc1cccc(-c2cccs2)c1 351.0; ΔH 776.1 - 761.2 = 14.9 kJ/mol